**Calculated reaction thermochemistry (isolated molecules, 298.15 K, ±0.6 kcal/mol)**

| reaction | ΔH (kcal/mol) |
| --- | --- |
| C#CCCCN=[N+]=[N-] + chlorine, ClCl → C#CC(Cl)CCN=[N+]=[N-] + hydrogen chloride, Cl | -26.7 |
| C#CCCCN=[N+]=[N-] + chlorine, ClCl → C#CCC(Cl)CN=[N+]=[N-] + hydrogen chloride, Cl | -29.5 |
| C#CCCCN=[N+]=[N-] + methane, C → ethylacetylene, C#CCC + CCN=[N+]=[N-] | 3.2 |
| C#CCCCN=[N+]=[N-] + hydrogen, [H][H] → C#CCCCN + nitrogen, N#N | -75.7 |
| C#CCCCN=[N+]=[N-] + acetylene, C#C → C#CCCCn1ccnn1 | -67.1 |
| C#CCCCN=[N+]=[N-] + methane, C → acetylene, C#C + CCCCN=[N+]=[N-] | 7.6 |
| C#CCCCN=[N+]=[N-] + hydrogen, [H][H] → C=CCCCN=[N+]=[N-] | -39.8 |
| N#CC1CCCC(Br)C1 + chlorine, ClCl → N#CC1CC(Br)CCC1Cl + hydrogen chloride, Cl | -29.5 |
| N#CC1CCCC(Br)C1 + hydrogen chloride, Cl → N#CC1CCCC(Cl)C1 + hydrogen bromide, Br | 1.9 |
| N#CC1CCCC(Br)C1 + ammonia, N → N#CC1CCCC(N)C1 + hydrogen bromide, Br | 4.6 |
| N#CC1CCCC(Br)C1 + chlorine, ClCl → N#CC1CCCC(Cl)(Br)C1 + hydrogen chloride, Cl | -27.7 |
| N#CC1CCCC(Br)C1 + methane, C → hydrogen cyanide, C#N + CC1CCCC(Br)C1 | 8.5 |
| N#CC1CCCC(Br)C1 + water, O → NC(=O)C1CCCC(Br)C1 | -17.6 |
| N#CC1CCCC(Br)C1 → N#CC1CC=CCC1 + hydrogen bromide, Br | 17.6 |
| N#CC1CCCC(Br)C1 → N#CC1C=CCCC1 + hydrogen bromide, Br | 18.8 |